Computed proton affinities (gas phase, 298.15 K, ±0.7 kcal/mol)

O=C(Nc1ccsn1)n1nnc(S(=O)(=O)c2cnc[nH]2)n1:

ion formed	atom	proton affinity (kcal/mol)
O=C(Nc1ccsn1)n1nnc(S(=O)(=O)c2c[nH+]c[nH]2)n1	N	216.3
O=C(Nc1ccs[nH+]1)n1nnc(S(=O)(=O)c2cnc[nH]2)n1	N	209.9
O=C(Nc1ccsn1)n1n[nH+]c(S(=O)(=O)c2cnc[nH]2)n1	N	200.3
O=S(=O)(c1nnn(C(=[OH+])Nc2ccsn2)n1)c1cnc[nH]1	O	199.2
O=C(Nc1ccsn1)n1nc(S(=O)(=O)c2cnc[nH]2)n[nH+]1	N	189.2
O=C(Nc1ccsn1)n1nnc(S(=O)(=[OH+])c2cnc[nH]2)n1	O	187.2

O=C(Nc1cn[nH]c1)C1CCCC1Nc1ccncc1:

ion formed	atom	proton affinity (kcal/mol)
O=C(Nc1cn[nH]c1)C1CCCC1Nc1cc[nH+]cc1	N	242.7
O=C(Nc1cn[nH]c1)C1CCCC1[NH2+]c1ccncc1	N	222.6
O=C(Nc1c[nH][nH+]c1)C1CCCC1Nc1ccncc1	N	221.4

O=C(Nc1cn[nH]n1)C1CN1COc1ccc2nnsc2c1:

ion formed	atom	proton affinity (kcal/mol)
O=C(Nc1cn[nH]n1)C1CN1COc1ccc2[nH+]nsc2c1	N	215.6
O=C(Nc1cn[nH]n1)C1C[NH+]1COc1ccc2nnsc2c1	N	215.1
O=C(Nc1cn[nH][nH+]1)C1CN1COc1ccc2nnsc2c1	N	214.0
[OH+]=C(Nc1cn[nH]n1)C1CN1COc1ccc2nnsc2c1	O	213.9
O=C(Nc1cn[nH]n1)C1CN1COc1ccc2n[nH+]sc2c1	N	213.4
O=C(Nc1c[nH+][nH]n1)C1CN1COc1ccc2nnsc2c1	N	210.2

O=C(Nc1cnc(Cl)o1)N1CCCC(C(F)(F)F)SC1:

ion formed	atom	proton affinity (kcal/mol)
O=C(Nc1c[nH+]c(Cl)o1)N1CCCC(C(F)(F)F)SC1	N	217.0
[OH+]=C(Nc1cnc(Cl)o1)N1CCCC(C(F)(F)F)SC1	O	210.8
O=C(Nc1cnc(Cl)o1)N1CCCC(C(F)(F)F)[SH+]C1	S	193.9

O=C(Nc1cnc(O)cc1Cl)c1nnno1:

ion formed	atom	proton affinity (kcal/mol)
O=C(Nc1c[nH+]c(O)cc1Cl)c1nnno1	N	212.5
Oc1cc(Cl)c(NC(=[OH+])c2nnno2)cn1	O	194.6
O=C(Nc1cnc(O)cc1Cl)c1[nH+]nno1	N	191.5
O=C(Nc1cnc(O)cc1Cl)c1n[nH+]no1	N	178.5
O=C(Nc1cnc([OH2+])cc1Cl)c1nnno1	O	170.0
O=C(Nc1cnc(O)cc1Cl)c1nn[nH+]o1	N	169.9

O=C(Nc1cnc2nncnc2c1)C1CCCSC1:

ion formed	atom	proton affinity (kcal/mol)
O=C(Nc1cnc2n[nH+]cnc2c1)C1CCCSC1	N	226.7
O=C(Nc1cnc2[nH+]ncnc2c1)C1CCCSC1	N	220.8
O=C(Nc1c[nH+]c2nncnc2c1)C1CCCSC1	N	218.7
O=C(Nc1cnc2nnc[nH+]c2c1)C1CCCSC1	N	216.9
O=C(Nc1cnc2nncnc2c1)C1CCC[SH+]C1	S	196.3

O=C(Nc1cnc[nH]1)N1CCCC1:

ion formed	atom	proton affinity (kcal/mol)
O=C(Nc1c[nH+]c[nH]1)N1CCCC1	N	238.4
[OH+]=C(Nc1cnc[nH]1)N1CCCC1	O	219.5

O=C(Nc1cncc(B(O)O)c1)c1ccco1:

ion formed	atom	proton affinity (kcal/mol)
O=C(Nc1c[nH+]cc(B(O)O)c1)c1ccco1	N	232.3
OB(O)c1cncc(NC(=[OH+])c2ccco2)c1	O	215.5